**Conformers (calculated, gas phase, atoms numbered as in the SMILES, hydrogens last, ±0.4 kJ/mol)**

C[C@H](c1ccccc1)[C@H]1CCC[C@@H]2CCCC[C@H]21:

{"conformer": "1", "shape": "C1-C2-C3-C4 -63°; C1-C2-C9-C10 171°", "relative_energy_kj_per_mol": 0.00}
{"conformer": "2", "shape": "C1-C2-C3-C4 -10°; C1-C2-C9-C10 -53°", "relative_energy_kj_per_mol": 10.70}
{"conformer": "3", "shape": "C1-C2-C3-C4 115°; C1-C2-C9-C10 168°", "relative_energy_kj_per_mol": 10.74}
{"conformer": "4", "shape": "C1-C2-C3-C4 -64°; C1-C2-C9-C10 70°", "relative_energy_kj_per_mol": 11.77}
{"conformer": "5", "shape": "C1-C2-C3-C4 -60°; C1-C2-C9-C10 173°", "relative_energy_kj_per_mol": 16.37}

C[C@H](c1ccccc1)[C@H]1CCC[C@@H]2CCCC[C@@H]21:

{"conformer": "1", "shape": "C1-C2-C3-C4 160°; C1-C2-C9-C10 -62°", "relative_energy_kj_per_mol": 0.00}
{"conformer": "2", "shape": "C1-C2-C3-C4 -63°; C1-C2-C9-C10 178°", "relative_energy_kj_per_mol": 1.37}
{"conformer": "3", "shape": "C1-C2-C3-C4 -37°; C1-C2-C9-C10 72°", "relative_energy_kj_per_mol": 5.44}
{"conformer": "4", "shape": "C1-C2-C3-C4 134°; C1-C2-C9-C10 66°", "relative_energy_kj_per_mol": 5.46}
{"conformer": "5", "shape": "C1-C2-C3-C4 -11°; C1-C2-C9-C10 -75°", "relative_energy_kj_per_mol": 10.83}

C[C@H](c1ccccc1)[C@@H]1CCC[C@H]2CCCC[C@H]21:

{"conformer": "1", "shape": "C1-C2-C3-C4 -64°; C1-C2-C9-C10 -54°; C2 on C9 axial; C14 on C13 equatorial; C17 on C18 axial; C12 on C13 axial; C9 on C18 equatorial", "relative_energy_kj_per_mol": 0.00}
{"conformer": "2", "shape": "C1-C2-C3-C4 -45°; C1-C2-C9-C10 -163°; C2 on C9 axial; C14 on C13 equatorial; C17 on C18 axial; C12 on C13 axial; C9 on C18 equatorial", "relative_energy_kj_per_mol": 15.15}
{"conformer": "3", "shape": "C1-C2-C3-C4 -62°; C1-C2-C9-C10 -51°", "relative_energy_kj_per_mol": 16.40}
{"conformer": "4", "shape": "C1-C2-C3-C4 145°; C1-C2-C9-C10 -163°", "relative_energy_kj_per_mol": 18.73}
{"conformer": "5", "shape": "C1-C2-C3-C4 -31°; C1-C2-C9-C10 53°", "relative_energy_kj_per_mol": 21.50}